# Enthalpies of isomers, calculated (gas phase, 298.15 K)

## C14H19N5O2Si (±0.9 kcal/mol)

| isomer | ΔH relative to the lowest isomer listed (kcal/mol) |
| --- | --- |
| CCO[C@H](Oc1cccc([Si](C)(C)CC#N)c1)c1nn[nH]n1 | 13.1 |
| COC(=O)C[Si](C)(C)/C(=N\c1nnn[nH]1)c1cccc(C)c1 | 0.0 |

## C8H18O3 (±0.2 kcal/mol)

| isomer | ΔH relative to the lowest isomer listed (kcal/mol) |
| --- | --- |
| CC(C)(C)C[C@H](O)[C@@H](O)CO | 0.2 |
| CC(C)(C)C[C@H](O)[C@H](O)CO | 0.0 |

## C11H20OS (±0.2 kcal/mol)

| isomer | ΔH relative to the lowest isomer listed (kcal/mol) |
| --- | --- |
| C[S@](=O)[C@@H]1CC[C@H](C2CCC2)CC1 | 0.5 |
| C[S@](=O)[C@@H]1CC[C@@H](C2CCC2)CC1 | 0.0 |